## Deprotonation enthalpies of N#CC1CCC(CN)CC1CO, calculated (gas phase, 298.15 K, from a machine-learned potential, ±2 kJ/mol)

ion formed	atom	deprotonation enthalpy (kJ/mol)
N#CC1CCC(CN)CC1C[O-]	O	1524.5
N#C[C-]1CCC(CN)CC1CO	C	1551.6
N#CC1CCC(C[NH-])CC1CO	N	1615.5